Calculated dissociation curves (gas phase, molecules kept rigid in the shapes that they have in contact, zero with the same shapes far apart, ±0.4 kJ/mol)

**C[C@@](N)(O)Br and C1CCOC1, H···O**

distance (Å)  energy (kJ/mol)
1.35          -13
1.55          -42
1.75          -48
1.95          -45
2.15          -39
2.45          -29
2.75          -21
3.25          -13
3.75          -8
4.75          -3
5.75          -2
7.75          -1

**SCCl and CF, Cl···C**

distance (Å)  energy (kJ/mol)
3.18          -8
3.38          -15
3.58          -17
3.78          -16
3.98          -14
4.28          -11
4.58          -8
5.08          -5
5.58          -4
6.58          -2
7.58          -1
9.58          0

**COCOCO and FC(F)F, O···C**

distance (Å)  energy (kJ/mol)
2.68          -6
2.88          -16
3.08          -18
3.28          -17
3.48          -15
3.78          -11
4.08          -8
4.58          -5
5.08          -3
6.08          -2
7.08          -1
9.08          0

**N/C=C/B(O)O and Oc1ccccc1, O···H**

distance (Å)  energy (kJ/mol)
1.46          -14
1.66          -32
1.86          -36
2.06          -34
2.26          -30
2.56          -23
2.86          -18
3.36          -11
3.86          -7
4.86          -3
5.86          -1
7.86          0

**C[C@@H](S)Br and CN(C)C, S···N**

distance (Å)  energy (kJ/mol)
2.93          -15
3.13          -28
3.33          -32
3.53          -30
3.73          -26
4.03          -20
4.33          -15
4.83          -8
5.33          -5
6.33          -2
7.33          -1
9.33          0

**CC[C@@H](C)CN and C=O, N···C**

distance (Å)  energy (kJ/mol)
2.42          -11
2.62          -19
2.82          -21
3.02          -19
3.22          -17
3.52          -13
3.82          -10
4.32          -6
4.82          -4
5.82          -2
6.82          -1
8.82          0